# Calculated proton affinities of NC(=O)C(N)C(=O)OCC=O (gas phase, 298.15 K, ±0.02 eV)

ion formed: atom | proton affinity (eV)
NC(=O)C([NH3+])C(=O)OCC=O: N | 9.656
NC(=[OH+])C(N)C(=O)OCC=O: O | 9.578